# Proton affinities of CCC(=N)N (calculated, isolated molecules, 298.15 K, from a machine-learned potential, ±0.017 eV)

| ion formed | atom | proton affinity (eV) |
| --- | --- | --- |
| CCC(N)=[NH2+] | N | 10.188 |